## Geometry and vibrations (computed, isolated molecules, Å, at the energy minimum)

### CC(=O)C(C)(C)OC(=O)/C(=N\O)c1ccc(N(C)/C=N/O)c(Cl)c1, C15H18ClN3O5

Harmonic vibrations (cm^-1): 17, 19, 36, 46, 55, 58, 79, 108, 115, 135, 152, 165, 168, 169, 176, 182, 205, 217, 232, 238, 247, 266, 278, 285, 289, 300, 317, 328, 365, 374, 393, 411, 421, 434, 450, 452, 470, 493, 538, 573, 580, 600, 611, 662, 676, 721, 724, 752, 782, 839, 862, 885, 893, 923, 951, 962, 964, 976, 980, 983, 988, 1017, 1021, 1053, 1071, 1082, 1151, 1156, 1168, 1187, 1210, 1242, 1252, 1273, 1294, 1298, 1301, 1334, 1351, 1361, 1394, 1404, 1410, 1422, 1439, 1449, 1467, 1474, 1483, 1487, 1488, 1497, 1504, 1514, 1523, 1547, 1600, 1647, 1679, 1695, 1773, 1791, 3031, 3048, 3048, 3056, 3120, 3122, 3129, 3134, 3148, 3155, 3155, 3169, 3173, 3183, 3197, 3217, 3842, 3857
Zero-point energy: 849 kJ/mol
Entropy at 298.15 K (vibrations below 60 cm^-1 counted as 60): 708.3 J/(mol K)
Rotational constants (GHz): 0.344, 0.111, 0.090

42
CC(=O)C(C)(C)OC(=O)/C(=N\O)c1ccc(N(C)/C=N/O)c(Cl)c1
C -3.9637 -2.5084 0.8931
C -2.7446 -2.0470 0.1495
O -2.5891 -0.8969 -0.1907
C -1.7038 -3.1057 -0.2669
C -1.8997 -3.3673 -1.7510
C -1.7347 -4.3952 0.5345
O -0.3831 -2.5166 -0.1756
C -0.0653 -1.9710 0.9992
O -0.7862 -1.9179 1.9604
C 1.3215 -1.3864 0.9655
N 2.3428 -2.0876 1.2865
O 1.9702 -3.3972 1.5995
C 1.4818 0.0251 0.5934
C 0.3923 0.7486 0.1130
C 0.5464 2.0846 -0.2343
C 1.7802 2.7249 -0.1328
N 1.9362 4.0735 -0.5096
C 2.2009 5.0542 0.5361
C 1.2180 4.5091 -1.5983
N 0.8687 5.7344 -1.7114
O 0.2563 5.9179 -2.9748
C 2.8715 1.9743 0.3353
Cl 4.4465 2.6825 0.4143
C 2.7268 0.6509 0.7047
H -4.4613 -3.3154 0.3546
H -3.6659 -2.8958 1.8666
H -4.6425 -1.6713 1.0178
H -2.8896 -3.7855 -1.9309
H -1.1517 -4.0770 -2.0990
H -1.8006 -2.4364 -2.3042
H -1.6100 -4.2093 1.5974
H -0.9249 -5.0370 0.1924
H -2.6760 -4.9175 0.3721
H 2.8082 -3.8027 1.8325
H -0.5817 0.2862 0.0142
H -0.3085 2.6506 -0.5780
H 2.7164 5.9066 0.1018
H 1.2670 5.4043 0.9813
H 2.8242 4.5999 1.2982
H 1.0049 3.7747 -2.3680
H 0.0195 6.8465 -2.9478
H 3.5826 0.0965 1.0594

### CC(=O)C(C)(C)c1ncncn1, C8H11N3O

Harmonic vibrations (cm^-1): 26, 37, 93, 104, 163, 224, 238, 253, 260, 287, 329, 347, 390, 424, 485, 577, 592, 645, 701, 722, 832, 850, 940, 970, 979, 984, 1009, 1029, 1046, 1050, 1145, 1149, 1175, 1195, 1203, 1267, 1302, 1346, 1392, 1399, 1418, 1424, 1465, 1477, 1483, 1489, 1491, 1506, 1518, 1584, 1609, 1778, 3046, 3048, 3051, 3124, 3128, 3131, 3143, 3144, 3159, 3188, 3192
Zero-point energy: 489 kJ/mol
Entropy at 298.15 K (vibrations below 60 cm^-1 counted as 60): 448.3 J/(mol K)
Rotational constants (GHz): 1.698, 0.726, 0.652

23
CC(=O)C(C)(C)c1ncncn1
C 2.3753 0.1537 0.4378
C 1.4100 -0.9956 0.2595
O 1.7048 -2.1133 0.6105
C 0.0948 -0.7112 -0.4774
C -0.7992 -1.9509 -0.4483
C 0.4326 -0.3289 -1.9204
C -0.6384 0.3968 0.2370
N -1.3535 1.2678 -0.4765
C -2.0100 2.1743 0.2453
N -1.9997 2.2796 1.5714
C -1.2500 1.3586 2.1760
N -0.5559 0.4000 1.5732
H 3.1368 0.0834 -0.3394
H 1.8972 1.1276 0.3638
H 2.8652 0.0525 1.4020
H -0.2888 -2.7819 -0.9295
H -1.7288 -1.7452 -0.9783
H -1.0231 -2.2393 0.5765
H 1.0327 0.5786 -1.9684
H 0.9863 -1.1422 -2.3882
H -0.4807 -0.1535 -2.4828
H -2.6062 2.8942 -0.3002
H -1.2013 1.3951 3.2564

### CC(=O)[C@@](C)(C=O)O[C@@H](F)[Si@](C)(CNc1nnno1)[C@H](N)Br, C10H17BrFN5O4Si

Harmonic vibrations (cm^-1): 8, 15, 30, 44, 56, 61, 78, 88, 95, 104, 115, 127, 134, 140, 146, 152, 170, 182, 198, 214, 222, 231, 257, 260, 294, 305, 311, 344, 357, 371, 394, 410, 447, 471, 520, 529, 572, 604, 623, 626, 630, 667, 672, 705, 717, 743, 770, 779, 796, 803, 842, 862, 866, 877, 924, 961, 990, 1006, 1006, 1029, 1039, 1076, 1107, 1118, 1137, 1169, 1173, 1175, 1201, 1242, 1244, 1274, 1282, 1298, 1341, 1365, 1385, 1398, 1402, 1405, 1413, 1445, 1458, 1462, 1470, 1482, 1484, 1497, 1509, 1561, 1664, 1666, 1765, 1789, 2983, 3011, 3037, 3046, 3048, 3066, 3069, 3102, 3117, 3128, 3130, 3138, 3143, 3172, 3502, 3538, 3597
Zero-point energy: 761 kJ/mol
Entropy at 298.15 K (vibrations below 60 cm^-1 counted as 60): 722.9 J/(mol K)
Rotational constants (GHz): 0.269, 0.168, 0.126

39
CC(=O)[C@@](C)(C=O)O[C@@H](F)[Si@](C)(CNc1nnno1)[C@H](N)Br
C -2.3638 -1.3437 -2.9392
C -1.9769 -1.9308 -1.6131
O -1.8181 -3.1175 -1.4330
C -1.7966 -0.9637 -0.4280
C -3.0172 -0.0753 -0.2432
C -1.6036 -1.7720 0.8528
O -0.6588 -1.6334 1.5853
O -0.6979 -0.0856 -0.6524
C 0.5302 -0.6852 -0.9442
F 0.5712 -0.9828 -2.3107
Si 1.9389 0.5171 -0.4768
C 3.4849 0.0669 -1.3864
C 2.2065 0.3944 1.3834
N 1.1300 0.9966 2.1529
C 0.7056 0.4348 3.2844
N 1.2934 -0.5336 3.9534
N 0.4575 -0.7372 5.0103
N -0.5347 0.0103 5.0237
O -0.4180 0.8581 3.8365
C 1.3733 2.2834 -0.8522
N 0.1923 2.6668 -0.1614
Br 1.2204 2.4523 -2.8625
H -1.8735 -0.3864 -3.1007
H -3.4438 -1.1882 -2.9554
H -2.0968 -2.0422 -3.7255
H -3.9074 -0.6768 -0.0630
H -3.1754 0.5295 -1.1332
H -2.8613 0.5824 0.6112
H -2.4234 -2.4681 1.0869
H 0.6220 -1.6464 -0.4345
H 3.2982 0.0291 -2.4581
H 4.2740 0.7957 -1.1986
H 3.8454 -0.9106 -1.0636
H 2.2720 -0.6628 1.6528
H 3.1717 0.8374 1.6489
H 0.5528 1.7020 1.7181
H 2.1707 2.9919 -0.6374
H -0.0599 3.6311 -0.3293
H -0.5839 2.0624 -0.3981

### CC(=O)[C@@](C)(N)[C@@H]1CNC[C@@H](P(C)C)[C@@](F)(C#N)[C@@H](N)C1, C14H26FN4OP

Harmonic vibrations (cm^-1): 31, 43, 64, 72, 86, 106, 115, 122, 127, 130, 145, 166, 183, 201, 205, 217, 231, 253, 264, 269, 272, 281, 288, 293, 310, 318, 336, 366, 374, 385, 398, 408, 450, 464, 466, 500, 502, 542, 609, 621, 631, 634, 671, 680, 724, 732, 774, 787, 836, 856, 878, 889, 904, 907, 915, 926, 940, 975, 982, 996, 1002, 1018, 1029, 1031, 1054, 1075, 1091, 1103, 1123, 1135, 1167, 1176, 1186, 1212, 1226, 1231, 1247, 1261, 1307, 1318, 1322, 1337, 1339, 1342, 1356, 1370, 1383, 1393, 1400, 1410, 1414, 1421, 1429, 1466, 1474, 1475, 1482, 1486, 1487, 1488, 1495, 1507, 1511, 1518, 1520, 1654, 1679, 1761, 2285, 2947, 3020, 3033, 3036, 3038, 3040, 3042, 3045, 3062, 3066, 3073, 3086, 3100, 3115, 3120, 3122, 3123, 3132, 3138, 3150, 3163, 3490, 3516, 3565, 3574, 3608
Zero-point energy: 1055 kJ/mol
Entropy at 298.15 K (vibrations below 60 cm^-1 counted as 60): 670.1 J/(mol K)
Rotational constants (GHz): 0.462, 0.203, 0.180

47
CC(=O)[C@@](C)(N)[C@@H]1CNC[C@@H](P(C)C)[C@@](F)(C#N)[C@@H](N)C1
C -1.9512 2.2337 1.6179
C -0.9643 1.8617 2.6990
O -1.3039 1.8402 3.8624
C 0.4707 1.4896 2.2868
C 1.0940 2.7264 1.6310
N 1.2588 1.1100 3.4536
C 0.3841 0.3004 1.2887
C -0.2593 -0.8972 1.9733
N -0.3804 -2.0298 1.0636
C -1.1627 -1.7472 -0.1354
C -0.3495 -1.8553 -1.4310
P -1.6016 -1.9179 -2.8335
C -2.6132 -0.4028 -2.5639
C -0.7104 -1.3887 -4.3476
C 0.8963 -0.9630 -1.5748
F 1.5483 -1.4737 -2.7013
C 0.5852 0.4510 -1.8717
N 0.3140 1.5645 -2.0265
C 1.9254 -1.0452 -0.4135
N 3.2400 -0.7654 -0.9907
C 1.7580 -0.0057 0.7040
H -2.4438 1.3230 1.2719
H -2.7086 2.8852 2.0440
H -1.4820 2.7044 0.7576
H 2.1755 2.6110 1.5874
H 0.8745 3.6167 2.2224
H 0.7332 2.8798 0.6153
H 1.8269 1.8914 3.7521
H 0.6281 0.9217 4.2255
H -0.2667 0.6398 0.4807
H -1.2359 -0.5959 2.3817
H 0.3671 -1.1985 2.8136
H -0.7743 -2.8168 1.5563
H -1.6377 -0.7658 -0.0659
H -1.9792 -2.4681 -0.2280
H 0.0876 -2.8588 -1.4262
H -3.2608 -0.3068 -3.4362
H -3.2578 -0.5242 -1.6951
H -2.0293 0.5106 -2.4649
H 0.0388 -2.1258 -4.6238
H -1.4594 -1.3491 -5.1393
H -0.2391 -0.4111 -4.2637
H 1.8301 -2.0528 -0.0084
H 3.9206 -0.7019 -0.2453
H 3.5318 -1.5057 -1.6125
H 2.1660 0.9154 0.2865
H 2.4161 -0.3033 1.5240